**Vibrations, calculated (gas phase, harmonic)**

**N[C@@H]1[C@H](C=O)O[C@@H]2OCS[C@]2(CCO)[C@@H]1S(N)(=O)=O, C9H16N2O6S2**

Frequencies (harmonic, cm-1): 51, 66, 90, 93, 107, 126, 142, 153, 165, 189, 209, 228, 238, 258, 270, 291, 300, 309, 319, 334, 366, 374, 416, 449, 482, 487, 504, 519, 556, 585, 619, 638, 680, 699, 738, 747, 788, 815, 847, 866, 910, 920, 940, 957, 968, 988, 993, 1017, 1038, 1061, 1099, 1111, 1122, 1140, 1145, 1162, 1174, 1179, 1210, 1219, 1231, 1237, 1266, 1273, 1312, 1320, 1329, 1340, 1354, 1370, 1373, 1387, 1397, 1406, 1420, 1442, 1455, 1480, 1518, 1546, 1604, 1646, 1784, 2956, 2966, 3037, 3051, 3063, 3073, 3094, 3107, 3111, 3131, 3150, 3407, 3492, 3586, 3600, 3852
Zero-point energy: 728 kJ/mol
Entropy at 298.15 K (vibrations below 60 cm^-1 counted as 60): 573.9 J/(mol K)
Rotational constants (GHz): 0.378, 0.340, 0.269

**N[C@@H]1[C@H](C=O)O[C@H]2OCS[C@@]2(CCO)[C@@H]1S(N)(=O)=O, C9H16N2O6S2**

Frequencies (harmonic, cm-1): 48, 64, 87, 97, 101, 123, 134, 140, 173, 186, 195, 212, 227, 231, 253, 266, 294, 310, 320, 366, 406, 417, 426, 454, 464, 494, 529, 542, 547, 566, 580, 620, 625, 674, 710, 745, 773, 821, 855, 866, 902, 919, 925, 958, 966, 985, 1008, 1019, 1046, 1067, 1081, 1091, 1098, 1110, 1136, 1139, 1167, 1184, 1195, 1223, 1230, 1240, 1279, 1306, 1312, 1321, 1329, 1352, 1362, 1384, 1392, 1397, 1400, 1405, 1411, 1414, 1433, 1458, 1508, 1514, 1591, 1668, 1781, 2955, 3028, 3036, 3056, 3071, 3080, 3081, 3098, 3102, 3128, 3152, 3496, 3537, 3577, 3652, 3809
Zero-point energy: 727 kJ/mol
Entropy at 298.15 K (vibrations below 60 cm^-1 counted as 60): 578.4 J/(mol K)
Rotational constants (GHz): 0.370, 0.347, 0.245

**c1nc2c(o1)CC[C@@H](C[C@@H]1CCCC[C@@H]3CNCC[C@@H]31)C2, C18H28N2O**

Frequencies (harmonic, cm-1): 30, 43, 53, 91, 100, 120, 160, 170, 195, 212, 235, 253, 278, 285, 286, 320, 332, 354, 370, 412, 437, 457, 465, 481, 521, 544, 576, 607, 635, 640, 676, 697, 748, 752, 771, 822, 825, 838, 840, 856, 860, 880, 907, 930, 934, 937, 948, 955, 963, 988, 1003, 1012, 1044, 1052, 1058, 1068, 1088, 1099, 1107, 1110, 1120, 1133, 1147, 1154, 1162, 1169, 1171, 1186, 1202, 1212, 1225, 1235, 1254, 1258, 1271, 1273, 1282, 1290, 1302, 1317, 1318, 1324, 1338, 1343, 1352, 1358, 1360, 1367, 1375, 1384, 1388, 1389, 1393, 1396, 1406, 1408, 1418, 1421, 1428, 1482, 1483, 1487, 1490, 1492, 1494, 1495, 1497, 1501, 1505, 1510, 1518, 1547, 1701, 2978, 2993, 3000, 3004, 3010, 3014, 3016, 3018, 3020, 3023, 3025, 3029, 3031, 3033, 3035, 3049, 3057, 3061, 3072, 3077, 3077, 3078, 3079, 3084, 3086, 3089, 3282, 3511
Zero-point energy: 1166 kJ/mol
Entropy at 298.15 K (vibrations below 60 cm^-1 counted as 60): 566.8 J/(mol K)
Rotational constants (GHz): 0.554, 0.159, 0.148

**c1nc2c(o1)CC[C@@H](C[C@@H]1CCCC[C@H]3CNCC[C@@H]31)C2, C18H28N2O**

Frequencies (harmonic, cm-1): 25, 34, 58, 76, 90, 120, 146, 186, 199, 215, 253, 264, 277, 305, 314, 334, 359, 362, 393, 408, 428, 437, 460, 510, 519, 544, 578, 590, 635, 643, 674, 704, 726, 773, 783, 803, 815, 823, 837, 839, 886, 907, 910, 926, 933, 948, 953, 963, 978, 984, 991, 1002, 1027, 1048, 1055, 1085, 1091, 1102, 1106, 1121, 1133, 1139, 1150, 1154, 1162, 1170, 1173, 1180, 1197, 1208, 1237, 1243, 1255, 1256, 1262, 1273, 1278, 1294, 1298, 1304, 1316, 1326, 1332, 1336, 1348, 1359, 1363, 1369, 1374, 1377, 1382, 1387, 1393, 1396, 1405, 1409, 1420, 1429, 1433, 1481, 1485, 1487, 1489, 1490, 1492, 1499, 1502, 1506, 1512, 1517, 1522, 1546, 1699, 2917, 2926, 2987, 2998, 3018, 3023, 3025, 3026, 3028, 3028, 3030, 3033, 3037, 3043, 3051, 3059, 3064, 3069, 3074, 3076, 3078, 3080, 3082, 3088, 3089, 3091, 3282, 3535
Zero-point energy: 1167 kJ/mol
Entropy at 298.15 K (vibrations below 60 cm^-1 counted as 60): 565.3 J/(mol K)
Rotational constants (GHz): 0.530, 0.180, 0.155